## Geometry and vibrations, computed (isolated molecules, Å, at the energy minimum)

### CSN1CCC(F)CC1, C6H12FNS

Harmonic vibrations (cm^-1): 78, 90, 171, 176, 200, 242, 324, 365, 381, 399, 458, 506, 679, 702, 722, 808, 848, 927, 932, 960, 961, 988, 1018, 1060, 1064, 1108, 1156, 1160, 1216, 1267, 1270, 1328, 1342, 1366, 1375, 1380, 1400, 1405, 1421, 1466, 1468, 1479, 1489, 1502, 1513, 2980, 2981, 3043, 3051, 3052, 3079, 3104, 3106, 3107, 3110, 3135, 3136
Zero-point energy: 473 kJ/mol
Entropy at 298.15 K (vibrations below 60 cm^-1 counted as 60): 398.4 J/(mol K)
Rotational constants (GHz): 2.734, 0.827, 0.811

21
C6H12FNS
H -1.8803 -0.0580 -1.7589
N -0.3763 -0.8774 0.3464
H 1.0829 -0.2913 -1.0771
H 2.4952 -2.7601 1.6966
C -1.2403 1.3982 0.5410
H -2.2718 1.0497 0.6156
C 0.0488 -0.6583 -1.0356
H 2.2568 -1.0132 1.8351
C -0.9262 1.6456 -0.9183
H 2.5203 -1.7626 0.2364
F 0.3295 2.2621 -0.9988
H -0.6086 0.1120 2.1550
H 0.0068 -1.6132 -1.5550
H -1.6377 2.3432 -1.3597
H 0.7130 0.7485 1.1642
C -0.3103 0.3513 1.1364
H -0.5295 0.5592 -2.7179
C 2.0616 -1.8849 1.2148
H -1.1551 2.3336 1.0939
C -0.8710 0.3534 -1.7035
S 0.2922 -2.2380 1.0895

### CS/C(=C\C(C)=O)C1CC1, C8H12OS

Harmonic vibrations (cm^-1): 27, 48, 74, 122, 163, 199, 210, 238, 263, 280, 310, 418, 473, 548, 577, 600, 677, 753, 790, 826, 847, 861, 892, 948, 973, 992, 1006, 1046, 1056, 1070, 1094, 1135, 1152, 1206, 1232, 1295, 1309, 1360, 1399, 1402, 1472, 1472, 1476, 1486, 1492, 1513, 1622, 1711, 3043, 3061, 3115, 3142, 3149, 3157, 3160, 3162, 3167, 3191, 3233, 3250
Zero-point energy: 478 kJ/mol
Entropy at 298.15 K (vibrations below 60 cm^-1 counted as 60): 444.7 J/(mol K)
Rotational constants (GHz): 1.528, 0.842, 0.568

22
C8H12OS
S 0.4151 -1.4434 -0.8061
H 1.2084 -0.1791 1.8520
C 0.2409 0.1451 -0.0652
C -0.0272 1.5226 -2.2289
H -0.9503 2.0236 1.6437
H -0.8567 -0.7010 3.1167
C 0.0741 1.2816 -0.7769
H 0.7002 -3.5417 0.1452
H -0.0648 0.8086 -4.2202
H -0.2081 -2.5198 1.2731
C 0.2872 0.1904 1.4218
C -0.9589 -0.1148 2.2160
C 0.6374 -2.5530 0.5944
H 0.9837 -0.1393 -3.1357
H 0.0071 2.2022 -0.2138
C -0.3982 1.2781 2.1937
H 0.0989 1.6396 3.0806
H -1.8618 -0.2881 1.6491
C 0.0373 0.3942 -3.2221
H 1.5614 -2.3510 1.1279
O -0.1681 2.6733 -2.6103
H -0.7575 -0.3282 -3.0348

### CCO[C@@H]1NCC[C@@H]2OCCC[C@H]21, C10H19NO2

Harmonic vibrations (cm^-1): 47, 72, 96, 138, 144, 205, 245, 270, 294, 324, 335, 355, 400, 435, 444, 486, 540, 560, 575, 631, 823, 837, 838, 872, 876, 900, 916, 926, 950, 990, 1012, 1052, 1059, 1076, 1118, 1125, 1136, 1142, 1150, 1174, 1186, 1194, 1199, 1207, 1217, 1262, 1270, 1297, 1302, 1310, 1330, 1346, 1364, 1372, 1379, 1386, 1392, 1398, 1409, 1416, 1419, 1443, 1478, 1484, 1492, 1495, 1499, 1500, 1510, 1510, 1538, 2923, 2948, 2976, 2999, 3007, 3020, 3031, 3038, 3039, 3048, 3072, 3086, 3092, 3100, 3103, 3107, 3128, 3133, 3486
Zero-point energy: 763 kJ/mol
Entropy at 298.15 K (vibrations below 60 cm^-1 counted as 60): 457.6 J/(mol K)
Rotational constants (GHz): 1.263, 0.540, 0.396

32
C10H19NO2
H 3.5237 0.0037 -0.6161
H -0.1047 0.1636 -1.4867
C -0.4843 -2.5695 -1.5247
H -1.8726 -1.2525 -0.4978
H -3.9153 1.5319 1.2426
H 2.8261 2.2516 0.3246
C -0.8315 -1.5637 -0.4321
C -1.8354 1.7826 1.7190
H -3.2088 3.0400 0.6557
H -1.1256 2.5780 1.9506
C -3.2197 2.3336 1.4835
H 1.7406 -1.3397 0.4014
H -3.5772 2.8484 2.3740
C 2.4927 0.3558 -0.6693
C 2.2017 1.3669 0.4383
C 1.5438 -0.8151 -0.5495
H 1.2551 -3.4026 -0.5636
H 0.1005 0.1698 1.5463
O 1.7900 -1.7137 -1.6158
H 0.5753 2.2886 -0.3718
H -1.8351 1.0714 2.5528
H -0.6934 -2.0277 0.5510
H 2.3505 0.8213 -1.6476
H -0.7379 -2.1514 -2.5011
C -0.1026 0.6587 0.5800
C 1.0006 -2.8865 -1.4994
H -1.0544 -3.4921 -1.4027
H 1.2872 -3.5259 -2.3316
C 0.0881 -0.3543 -0.5399
H 2.4461 0.9284 1.4096
O -1.4283 1.1067 0.5357
N 0.8049 1.7938 0.4846

### CC(C)(C)c1ccccc1NO, C10H15NO

Harmonic vibrations (cm^-1): 67, 93, 110, 161, 201, 217, 255, 284, 300, 329, 352, 360, 373, 403, 412, 489, 525, 540, 573, 615, 698, 748, 764, 785, 855, 876, 904, 944, 953, 960, 968, 993, 1032, 1042, 1057, 1080, 1116, 1155, 1182, 1233, 1240, 1255, 1296, 1315, 1326, 1381, 1403, 1409, 1435, 1468, 1484, 1487, 1493, 1501, 1515, 1521, 1529, 1537, 1626, 1655, 3032, 3034, 3038, 3103, 3104, 3110, 3114, 3117, 3147, 3186, 3202, 3226, 3232, 3573, 3828
Zero-point energy: 616 kJ/mol
Entropy at 298.15 K (vibrations below 60 cm^-1 counted as 60): 445.1 J/(mol K)
Rotational constants (GHz): 1.180, 0.876, 0.570

27
C10H15NO
H -1.7806 -1.4753 -0.6725
H 1.4176 2.4445 2.6621
H 2.2238 -1.6135 0.9666
H 1.1197 -2.4264 -1.6421
H 0.8039 -1.9463 1.9713
H -1.3717 3.1611 -0.5031
H 1.9804 -0.9052 -1.3787
H 1.5559 0.1124 1.9870
C -1.0488 -1.9354 -0.0152
H -0.9226 -2.9772 -0.3142
C -0.7347 2.4941 0.0545
H -2.7977 1.7812 -2.2439
C 0.3145 -1.2286 -0.0303
C 0.1766 0.2501 0.3552
H -1.0310 0.0302 -1.9612
C -0.6591 1.1586 -0.3360
N -1.5041 0.7108 -1.3869
H 1.2380 -3.0385 0.6580
C 0.8313 2.0982 1.8233
C 1.2017 -1.9910 0.9579
C 0.9038 0.7664 1.4304
H -1.4611 -1.9209 0.9941
H -0.0647 4.0065 1.4111
O -1.8391 1.7655 -2.2861
C 0.0066 2.9660 1.1280
C 0.9950 -1.3696 -1.4019
H 0.4465 -0.9178 -2.2276

### NC(=O)CS(=O)(=O)NCS, C3H8N2O3S2

Harmonic vibrations (cm^-1): 37, 54, 83, 119, 183, 216, 260, 296, 323, 367, 401, 421, 457, 474, 500, 528, 568, 611, 693, 733, 780, 831, 892, 901, 940, 1064, 1111, 1112, 1162, 1196, 1241, 1268, 1344, 1382, 1400, 1445, 1455, 1500, 1636, 1757, 2670, 3079, 3082, 3149, 3164, 3569, 3598, 3708
Zero-point energy: 345 kJ/mol
Entropy at 298.15 K (vibrations below 60 cm^-1 counted as 60): 439.9 J/(mol K)
Rotational constants (GHz): 1.192, 0.884, 0.630

18
C3H8N2O3S2
N -1.3615 0.9408 -0.4270
O -2.5035 -0.0793 1.4659
H 1.5193 1.7323 -0.6939
C -0.5433 0.9996 -1.6272
H -0.1079 0.0192 -1.7952
N 1.4453 -1.7271 0.0846
H -1.6222 1.8151 0.0035
H -1.1735 1.2366 -2.4819
H 0.6193 -2.2723 -0.0974
H -0.1031 -1.1945 2.2333
S -1.4392 -0.3360 0.5568
O 2.2096 0.2919 0.7719
C 1.3362 -0.5578 0.7513
H 0.1070 0.5672 2.0854
O -1.4071 -1.5102 -0.2613
C 0.0497 -0.3688 1.5382
S 0.7189 2.2949 -1.6117
H 2.2559 -1.8517 -0.4954